Calculated positions (Å), relaxed molecules. Atoms in no particular order

atom x y z
H1 2.922 1.209 0.524
H2 -0.089 -0.174 -3.017
C3 -2.483 0.992 -0.216
H4 2.240 -0.223 3.272
H5 1.970 0.022 -1.671
H6 -2.521 -0.029 -3.460
C7 1.349 -1.630 1.799
H8 1.357 -2.693 1.615
C9 -2.120 0.230 -2.491
C10 2.473 -1.044 2.610
C11 2.014 0.611 0.631
C12 2.394 -0.775 1.135
H13 3.240 -1.714 2.966
C14 -0.759 0.152 -2.233
H15 3.111 -1.303 0.520
H16 1.389 1.096 1.384
H17 -3.164 1.318 0.557
C18 -4.391 0.742 -1.732
C19 -1.121 0.905 0.020
B20 1.306 0.381 -0.742
N21 -5.528 0.815 -1.941
H22 0.365 -1.200 1.923
C23 -2.981 0.652 -1.477
C24 -0.227 0.486 -0.978
H25 -0.743 1.173 0.997

SMILES: N#Cc1ccc(BCC2CC2)cc1


atom x y z
C1 0.660 -0.414 -0.191
F2 0.211 2.650 -0.114
H3 0.899 -1.615 -3.706
O4 -1.861 -0.849 1.904
C5 0.832 -1.274 -2.703
C6 0.754 -0.884 -1.567
H7 -1.193 2.234 1.240
N8 0.134 -1.391 0.769
F9 0.627 1.642 1.777
C10 -0.305 1.785 0.798
H11 -1.280 0.581 -0.673
H12 0.470 -2.295 1.055
C13 -0.581 0.461 0.150
H14 1.599 0.034 0.130
C15 -0.966 -0.669 1.128

SMILES: C#C[C@@H]1NC(=O)[C@H]1C(F)F